**Computed enthalpies of isomers (isolated molecules, 298.15 K)**

C10H16O3 (±0.2 kcal/mol)

{"isomer": "CC(C)(C)[C@@H]1CC[C@@H](C(=O)O)C1=O", "relative_enthalpy_kcal_per_mol": 0.0}
{"isomer": "CC(C)(C)[C@@H]1CC[C@H](C(=O)O)C1=O", "relative_enthalpy_kcal_per_mol": 0.6}

C16H26OS2 (±0.8 kcal/mol)

{"isomer": "O=C(C[C@@H]1CCCSC1)[C@@H]1CC[C@@H]2CSCC[C@@H]2C1", "relative_enthalpy_kcal_per_mol": 0.0}
{"isomer": "C1CCC(O[C@@]2(CC[C@@H]3CC[C@H]4CS[C@@H]34)CCS2)C1", "relative_enthalpy_kcal_per_mol": 37.0}
{"isomer": "C#C[C@@H]1C[C@@H](C(C)C)[C@@H](OC[C@@H]2CCCCSC2)S1", "relative_enthalpy_kcal_per_mol": 53.7}

C14H17N3O4 (±0.9 kcal/mol)

{"isomer": "CC(=O)N[C@@]12CC[C@H](C(=O)O)[C@]1(C(=O)Nc1ccc[nH]1)C2", "relative_enthalpy_kcal_per_mol": 0.0}
{"isomer": "CCN1c2ccc(C(=O)OC)cc2[C@@H](/C=N\\O)[C@@H]1C(N)=O", "relative_enthalpy_kcal_per_mol": 39.2}
{"isomer": "O=C(Oc1oncc1OC1CCCCCC1)c1cnc[nH]1", "relative_enthalpy_kcal_per_mol": 68.8}
{"isomer": "O=C(Oc1ccc2c(c1)NCC2)/C(=N/O)[C@@H]1CNCOC1", "relative_enthalpy_kcal_per_mol": 71.0}